## Reaction enthalpies from bond strengths, calculated (isolated molecules, 298.15 K, bond dissociation enthalpies in kJ/mol, ±2 kJ/mol)

CC(=O)c1nnc[nH]1 + CCl -> Cc1nnc[nH]1 + CC(=O)Cl; broken C-C in CC(=O)c1nnc[nH]1 448.5, C-Cl in CCl 349.7; formed C-C in Cc1nnc[nH]1 470.4, C-Cl in CC(=O)Cl 352.4; ΔH 798.2 - 822.8 = -24.6 kJ/mol